# Conformers (computed, gas phase, atoms numbered as in the SMILES, hydrogens last, ±0.004 eV)

## CC/C=C/C(=O)Cc1ccccc1

conformer	shape	relative energy (eV)
1	C1-C2-C3-C4 -118°; C3-C4-C5-O6 -177°; C4-C5-C7-C8 -78°; C5-C7-C8-C9 130°	0.000
2	C1-C2-C3-C4 1°; C3-C4-C5-O6 1°; C4-C5-C7-C8 66°; C5-C7-C8-C9 -112°	0.005
3	C1-C2-C3-C4 120°; C3-C4-C5-O6 -177°; C4-C5-C7-C8 -78°; C5-C7-C8-C9 -50°	0.005
4	C1-C2-C3-C4 1°; C3-C4-C5-O6 4°; C4-C5-C7-C8 -58°; C5-C7-C8-C9 -59°	0.006
5	C1-C2-C3-C4 -118°; C3-C4-C5-O6 6°; C4-C5-C7-C8 -67°; C5-C7-C8-C9 -60°	0.015

## CC/C=C\C(=O)Cc1ccccc1

conformer	shape	relative energy (eV)
1	C1-C2-C3-C4 -90°; C3-C4-C5-O6 16°; C4-C5-C7-C8 -70°; C5-C7-C8-C9 -62°	0.000
2	C1-C2-C3-C4 -92°; C3-C4-C5-O6 17°; C4-C5-C7-C8 -67°; C5-C7-C8-C9 -64°	0.000
3	C1-C2-C3-C4 91°; C3-C4-C5-O6 -14°; C4-C5-C7-C8 -65°; C5-C7-C8-C9 -63°	0.006